## Conformers, calculated (isolated molecules, atoms numbered as in the SMILES, hydrogens last, ±0.4 kJ/mol)

### Nc1cc2cccc(C(=O)O)c2[nH]1

conformer,shape,ΔE (kJ/mol)
1,H14-N1-C2-C3 137°; C7-C8-C9-O10 179°; C8-C9-O11-H20 180°; hydrogen bond N13-H···O10 2.17 Å,0.0
2,H14-N1-C2-C3 -7°; C7-C8-C9-O10 2°; C8-C9-O11-H20 180°,9.2
3,H14-N1-C2-C3 -12°; C7-C8-C9-O10 -173°; C8-C9-O11-H20 3°; hydrogen bond N13-H···O10 2.12 Å,19.5

### Nc1cc2cccc(CO)c2[nH]1

conformer,shape,ΔE (kJ/mol)
1,H13-N1-C2-C3 -131°; C7-C8-C9-O10 -134°; C8-C9-O10-H21 58°,0.0
2,H13-N1-C2-C3 -134°; C7-C8-C9-O10 137°; C8-C9-O10-H21 -58°,2.5
3,H13-N1-C2-C3 -134°; C7-C8-C9-O10 145°; C8-C9-O10-H21 180°; hydrogen bond N12-H···O10 2.23 Å,8.5

### Nc1cccc2cc(C(=O)O)[nH]c12

conformer,shape,ΔE (kJ/mol)
1,H14-N1-C2-C3 135°; C7-C8-C9-O10 179°; C8-C9-O11-H20 180°,0.0
2,H14-N1-C2-C3 132°; C7-C8-C9-O10 0°; C8-C9-O11-H20 -179°,5.5
3,H14-N1-C2-C3 135°; C7-C8-C9-O10 177°; C8-C9-O11-H20 -1°,17.6

### Nc1cccc2cc(C=O)[nH]c12

conformer,shape,ΔE (kJ/mol)
1,H13-N1-C2-C3 -11°; C7-C8-C9-O10 -179°,0.0
2,H13-N1-C2-C3 57°; C7-C8-C9-O10 -180°,9.4
3,H13-N1-C2-C3 130°; C7-C8-C9-O10 0°,17.4

### Nc1cccc2cc(O)[nH]c12

conformer,shape,ΔE (kJ/mol)
1,H12-N1-C2-C3 -9°; C7-C8-O9-H18 -2°,0.0
2,H12-N1-C2-C3 59°; C7-C8-O9-H18 178°,18.9

### Nc1cccc2cc(S)[nH]c12

conformer,shape,ΔE (kJ/mol)
1,H12-N1-C2-C3 132°; C7-C8-S9-H18 96°,0.0
2,H12-N1-C2-C3 58°; C7-C8-S9-H18 0°,14.6
3,H12-N1-C2-C3 58°; C7-C8-S9-H18 180°,17.2